Electron affinities of radicals (computed, gas phase, 298.15 K, from a machine-learned potential, ±0.02 eV)

radical	anion	electron affinity (eV)
[C]#Cc1nncc(C(C)C)c1C(=O)Oc1cnc(Br)nc1	[C-]#Cc1nncc(C(C)C)c1C(=O)Oc1cnc(Br)nc1	4.271
[C]#Cc1nncc(NC(C)=O)n1	[C-]#Cc1nncc(NC(C)=O)n1	3.807
C#Cc1nncc([N]C(C)=O)n1	C#Cc1nncc([N-]C(C)=O)n1	3.909
C#Cc1nncc(NC([CH2])=O)n1	C#Cc1nncc(NC([CH2-])=O)n1	2.710